Conformers of CC(=O)CC(CN)CN (computed, gas phase, atoms numbered as in the SMILES, hydrogens last, ±0.4 kJ/mol):

conformer: shape | ΔE (kJ/mol)
- 1: C1-C2-C4-C5 152°; C2-C4-C5-C6 -80°; C4-C5-C6-N7 47°; C5-C6-N7-H18 61°; C4-C5-C8-N9 -64° | 0.00
- 2: C1-C2-C4-C5 -145°; C2-C4-C5-C6 79°; C4-C5-C6-N7 -49°; C5-C6-N7-H18 -63°; C4-C5-C8-N9 177° | 3.21
- 3: C1-C2-C4-C5 81°; C2-C4-C5-C6 52°; C4-C5-C6-N7 53°; C5-C6-N7-H18 -82°; C4-C5-C8-N9 169° | 5.03
- 4: C1-C2-C4-C5 -146°; C2-C4-C5-C6 79°; C4-C5-C6-N7 -49°; C5-C6-N7-H18 -62°; C4-C5-C8-N9 -58° | 5.25
- 5: C1-C2-C4-C5 174°; C2-C4-C5-C6 161°; C4-C5-C6-N7 -64°; C5-C6-N7-H18 -68°; C4-C5-C8-N9 168° | 7.48